Distorted molecules, calculated positions (Å) and forces (kcal/mol/Å, ±0.2). Atoms in the order of the SMILES, hydrogens last

CS(=O)(=O)COC(=S)Cc1ccc(F)cc1

Energy above the relaxed shape: 167.6 kcal/mol

| atom | x (Å) | y (Å) | z (Å) | Fx (kcal/mol/Å) | Fy (kcal/mol/Å) | Fz (kcal/mol/Å) |
| --- | --- | --- | --- | --- | --- | --- |
| C1 | -0.016 | -0.062 | -2.177 | -0.9 | 10.7 | -126.3 |
| S2 | -1.440 | -1.048 | -2.093 | -89.2 | 84.9 | -203.8 |
| O3 | -1.103 | -2.137 | -1.350 | 24.0 | -113.8 | 74.6 |
| O4 | -2.055 | -1.222 | -3.544 | 54.0 | 17.5 | 122.6 |
| C5 | -2.615 | 0.002 | -1.164 | -27.6 | -303.9 | 15.6 |
| O6 | -2.090 | -0.030 | 0.019 | 32.5 | 100.7 | 110.9 |
| C7 | -1.681 | 1.303 | 0.541 | 0.1 | -79.3 | 38.4 |
| S8 | -1.798 | 2.707 | -0.233 | 1.7 | -12.4 | 8.0 |
| C9 | -1.044 | 0.877 | 1.926 | 251.1 | 349.9 | -231.2 |
| C10 | 0.460 | 0.432 | 1.575 | -62.9 | -124.3 | -2.9 |
| C11 | 1.567 | 1.186 | 1.500 | -112.0 | 83.4 | 24.1 |
| C12 | 2.672 | 0.671 | 1.063 | 208.6 | 25.2 | -50.3 |
| C13 | 2.799 | -0.646 | 0.747 | 63.4 | -71.7 | 29.0 |
| F14 | 4.084 | -1.282 | 0.654 | -37.9 | 43.2 | -13.3 |
| C15 | 1.819 | -1.599 | 0.969 | -13.2 | 168.7 | 9.0 |
| C16 | 0.652 | -1.009 | 1.323 | -85.8 | 22.5 | 23.8 |
| H17 | -0.278 | 0.924 | -2.624 | 1.1 | -17.8 | -0.2 |
| H18 | 0.368 | 0.151 | -1.281 | 37.1 | 4.6 | 83.7 |
| H19 | 0.719 | -0.589 | -2.902 | -27.7 | 18.0 | 32.7 |
| H20 | -3.577 | -0.788 | -1.240 | 48.8 | 48.6 | 7.9 |
| H21 | -2.818 | 0.713 | -1.690 | -46.6 | 206.5 | -118.1 |
| H22 | -1.400 | 0.293 | 2.442 | -167.3 | -243.7 | 207.6 |
| H23 | -0.698 | 1.931 | 2.480 | -41.9 | -59.7 | -22.9 |
| H24 | 1.260 | 2.203 | 1.699 | 31.7 | 15.8 | 0.1 |
| H25 | 3.762 | 1.329 | 0.937 | -78.8 | -43.2 | 11.1 |
| H26 | 1.911 | -2.525 | 0.762 | 18.2 | -144.6 | -25.9 |
| H27 | -0.252 | -1.655 | 1.453 | 19.5 | 14.3 | -4.3 |

S/N=C/C=C/Br

Energy above the relaxed shape: 17.1 kcal/mol

| atom | x (Å) | y (Å) | z (Å) | Fx (kcal/mol/Å) | Fy (kcal/mol/Å) | Fz (kcal/mol/Å) |
| --- | --- | --- | --- | --- | --- | --- |
| S1 | -1.081 | 0.229 | -2.891 | 2.1 | -4.4 | 40.2 |
| N2 | 0.125 | 0.243 | -1.628 | -15.8 | -10.9 | 30.8 |
| C3 | -0.292 | 0.005 | -0.385 | -25.9 | 22.2 | -128.5 |
| C4 | 0.535 | 0.023 | 0.674 | 157.4 | 4.1 | 71.2 |
| C5 | 0.144 | -0.213 | 1.932 | 17.0 | 5.3 | 0.5 |
| Br6 | 1.306 | -0.241 | 3.439 | -12.8 | 0.3 | -16.4 |
| H7 | -0.170 | 0.462 | -3.783 | 14.1 | 4.6 | -21.0 |
| H8 | -1.320 | -0.105 | -0.212 | -36.9 | -9.0 | 8.8 |
| H9 | 1.743 | 0.173 | 0.550 | -74.7 | -6.0 | -3.0 |
| H10 | -0.879 | -0.374 | 2.110 | -24.6 | -6.2 | 17.4 |

CN(/C=C/[SiH3])COc1ccccc1

Energy above the relaxed shape: 11.8 kcal/mol

| atom | x (Å) | y (Å) | z (Å) | Fx (kcal/mol/Å) | Fy (kcal/mol/Å) | Fz (kcal/mol/Å) |
| --- | --- | --- | --- | --- | --- | --- |
| C1 | -2.642 | -0.480 | 0.574 | 18.1 | 40.0 | 57.4 |
| N2 | -1.433 | -1.131 | 0.114 | -6.3 | 4.9 | 4.6 |
| C3 | -0.787 | -1.995 | 0.976 | -0.3 | -1.5 | 1.5 |
| C4 | -1.239 | -2.443 | 2.163 | 0.0 | 0.4 | -0.7 |
| Si5 | -0.274 | -3.674 | 3.128 | 0.5 | -0.3 | 0.2 |
| C6 | -0.631 | -0.415 | -0.806 | 0.9 | 2.5 | -0.8 |
| O7 | -0.022 | 0.695 | -0.144 | -0.2 | -1.1 | -0.4 |
| C8 | 0.767 | 1.511 | -0.897 | 0.3 | 0.1 | 0.5 |
| C9 | 1.324 | 2.601 | -0.225 | -0.1 | -0.3 | -0.6 |
| C10 | 2.145 | 3.484 | -0.904 | -0.2 | -0.1 | 0.1 |
| C11 | 2.422 | 3.297 | -2.258 | 0.3 | 0.3 | 0.3 |
| C12 | 1.867 | 2.213 | -2.918 | -0.1 | -0.6 | 0.0 |
| C13 | 1.038 | 1.312 | -2.249 | 0.0 | 0.2 | 0.1 |
| H14 | -3.385 | -1.233 | 0.833 | 1.4 | 2.6 | 4.5 |
| H15 | -2.423 | 0.277 | 1.622 | -15.5 | -50.5 | -69.5 |
| H16 | -3.035 | 0.137 | -0.230 | 1.2 | 2.9 | 3.1 |
| H17 | 0.166 | -2.340 | 0.590 | 0.4 | 0.0 | -0.2 |
| H18 | -2.184 | -2.068 | 2.540 | 0.0 | 0.2 | -0.2 |
| H19 | -1.008 | -4.946 | 3.306 | -0.1 | 0.2 | -0.1 |
| H20 | 0.981 | -3.952 | 2.397 | -0.1 | 0.0 | 0.1 |
| H21 | 0.057 | -3.176 | 4.479 | 0.0 | 0.1 | 0.0 |
| H22 | 0.145 | -1.076 | -1.200 | -0.3 | -0.1 | 0.0 |
| H23 | -1.250 | -0.044 | -1.626 | 0.2 | -0.3 | 0.3 |
| H24 | 1.100 | 2.730 | 0.824 | 0.0 | 0.0 | 0.1 |
| H25 | 2.573 | 4.324 | -0.375 | 0.1 | 0.1 | 0.0 |
| H26 | 3.064 | 3.987 | -2.785 | 0.0 | 0.0 | 0.0 |
| H27 | 2.077 | 2.052 | -3.966 | -0.1 | 0.1 | -0.2 |
| H28 | 0.623 | 0.475 | -2.788 | 0.0 | 0.0 | -0.1 |

O=C(O)N(O)c1ccc([N+](=O)[O-])cc1

Energy above the relaxed shape: 6.6 kcal/mol

| atom | x (Å) | y (Å) | z (Å) | Fx (kcal/mol/Å) | Fy (kcal/mol/Å) | Fz (kcal/mol/Å) |
| --- | --- | --- | --- | --- | --- | --- |
| O1 | -3.867 | -0.577 | -1.283 | -21.7 | -11.6 | 5.3 |
| C2 | -2.745 | -0.156 | -1.226 | 21.2 | 38.2 | -40.5 |
| O3 | -2.268 | 0.769 | -2.126 | -6.1 | -13.1 | 15.3 |
| N4 | -1.848 | -0.556 | -0.309 | -8.9 | -14.1 | 13.4 |
| O5 | -2.420 | -1.490 | 0.560 | 17.2 | -4.6 | 13.8 |
| C6 | -0.524 | -0.235 | -0.002 | 9.6 | -16.0 | 31.7 |
| C7 | 0.102 | -0.866 | 1.133 | -9.0 | 21.1 | -42.6 |
| C8 | 1.413 | -0.580 | 1.429 | -17.6 | 2.5 | -9.3 |
| C9 | 2.113 | 0.340 | 0.664 | -1.2 | -11.8 | 17.6 |
| N10 | 3.491 | 0.640 | 1.030 | -39.0 | -46.0 | 34.8 |
| O11 | 3.933 | 0.015 | 2.000 | 9.4 | 13.4 | -11.9 |
| O12 | 4.038 | 1.455 | 0.370 | 44.3 | 39.4 | -23.7 |
| C13 | 1.529 | 0.978 | -0.381 | -8.5 | 18.4 | -31.9 |
| C14 | 0.195 | 0.676 | -0.725 | 18.4 | 31.5 | -27.3 |
| H15 | -3.016 | 0.971 | -2.708 | 3.7 | -3.8 | 5.5 |
| H16 | -3.318 | -1.605 | 0.228 | -6.2 | 3.9 | -8.1 |
| H17 | -0.448 | -1.586 | 1.666 | -10.1 | -14.3 | 15.3 |
| H18 | 1.867 | -1.059 | 2.248 | 13.0 | -9.3 | 17.3 |
| H19 | 2.120 | 1.712 | -0.966 | -14.7 | -14.4 | 10.9 |
| H20 | -0.243 | 1.201 | -1.585 | 6.3 | -9.6 | 14.3 |